Computed electron affinities of radicals (gas phase, 298.15 K, ±0.019 eV)

{"radical": "[CH2]C(=O)C(O)CCCl", "anion": "[CH2-]C(=O)C(O)CCCl", "electron_affinity_ev": 2.450}
{"radical": "CC(=O)[C](O)CCCl", "anion": "CC(=O)[C-](O)CCCl", "electron_affinity_ev": 1.625}
{"radical": "CC(=O)C([O])CCCl", "anion": "CC(=O)C([O-])CCCl", "electron_affinity_ev": 2.684}
{"radical": "[CH2]C(=O)C(O)CO", "anion": "[CH2-]C(=O)C(O)CO", "electron_affinity_ev": 2.522}
{"radical": "CC(=O)[C](O)CO", "anion": "CC(=O)[C-](O)CO", "electron_affinity_ev": 1.672}
{"radical": "CC(=O)C([O])CO", "anion": "CC(=O)C([O-])CO", "electron_affinity_ev": 2.880}
{"radical": "CC(=O)C(O)C[O]", "anion": "CC(=O)C(O)C[O-]", "electron_affinity_ev": 2.842}